Computed conformers (gas phase, atoms numbered as in the SMILES, hydrogens last, machine-learned potential, ±0.4 kJ/mol)

C=Cc1cccc(CCl)c1:

conformer,shape,relative energy (kJ/mol)
1,C1-C2-C3-C4 180°; C6-C7-C8-Cl9 90°,0.0
2,C1-C2-C3-C4 -4°; C6-C7-C8-Cl9 89°,0.0

C=Cc1cccc(Cc2ccc(C#N)cc2)c1:

conformer,shape,relative energy (kJ/mol)
1,C1-C2-C3-C4 -178°; C6-C7-C8-C9 -62°; C7-C8-C9-C10 127°,0.0
2,C1-C2-C3-C4 -9°; C6-C7-C8-C9 -133°; C7-C8-C9-C10 60°,0.3
3,C1-C2-C3-C4 -167°; C6-C7-C8-C9 115°; C7-C8-C9-C10 122°,0.4
4,C1-C2-C3-C4 8°; C6-C7-C8-C9 64°; C7-C8-C9-C10 47°,0.5
5,C1-C2-C3-C4 168°; C6-C7-C8-C9 113°; C7-C8-C9-C10 119°,0.7

C=Cc1cccc(Cc2ccc(Cl)cc2)c1:

conformer,shape,relative energy (kJ/mol)
1,C1-C2-C3-C4 176°; C6-C7-C8-C9 63°; C7-C8-C9-C10 -130°,0.0
2,C1-C2-C3-C4 -175°; C6-C7-C8-C9 66°; C7-C8-C9-C10 61°,0.2
3,C1-C2-C3-C4 10°; C6-C7-C8-C9 -119°; C7-C8-C9-C10 47°,0.3
4,C1-C2-C3-C4 -174°; C6-C7-C8-C9 111°; C7-C8-C9-C10 140°,0.5
5,C1-C2-C3-C4 -9°; C6-C7-C8-C9 60°; C7-C8-C9-C10 -124°,0.5

CC#CCc1cccc(-c2ccc(N)cc2)c1:

conformer,shape,relative energy (kJ/mol)
1,C3-C4-C5-C6 178°; C8-C9-C10-C11 141°; C12-C13-N14-H28 27°,0.0
2,C3-C4-C5-C6 38°; C8-C9-C10-C11 -142°; C12-C13-N14-H28 -28°,1.3
3,C3-C4-C5-C6 -62°; C8-C9-C10-C11 -37°; C12-C13-N14-H28 -156°,2.3
4,C3-C4-C5-C6 -80°; C8-C9-C10-C11 142°; C12-C13-N14-H28 -155°,2.6
5,C3-C4-C5-C6 98°; C8-C9-C10-C11 -38°; C12-C13-N14-H28 26°,2.9

CC#CCc1cccc(C2CC2)c1:

conformer,shape,relative energy (kJ/mol)
1,C3-C4-C5-C6 87°; C8-C9-C10-C11 145°,0.0
2,C3-C4-C5-C6 91°; C8-C9-C10-C11 146°,0.0
3,C3-C4-C5-C6 91°; C8-C9-C10-C11 -35°,0.2
4,C3-C4-C5-C6 45°; C8-C9-C10-C11 53°,3.2
5,C3-C4-C5-C6 -62°; C8-C9-C10-C11 63°,3.8

CC#CCc1cccc(SC)c1:

conformer,shape,relative energy (kJ/mol)
1,C3-C4-C5-C6 -60°; C8-C9-S10-C11 1°,0.0
2,C3-C4-C5-C6 97°; C8-C9-S10-C11 -178°,0.3
3,C3-C4-C5-C6 75°; C8-C9-S10-C11 1°,0.5
4,C3-C4-C5-C6 87°; C8-C9-S10-C11 0°,0.8
5,C3-C4-C5-C6 95°; C8-C9-S10-C11 -124°,4.4